Deprotonation enthalpies of C#CC1CC(C(C)=O)CO1 (calculated, isolated molecules, 298.15 K, ±0.5 kcal/mol)

{"ion_formed": "C#CC1CC(C([CH2-])=O)CO1", "atom": "C", "deprotonation_enthalpy_kcal_per_mol": 358.2}
{"ion_formed": "C#CC1C[C-](C(C)=O)CO1", "atom": "C", "deprotonation_enthalpy_kcal_per_mol": 360.6}
{"ion_formed": "[C-]#CC1CC(C(C)=O)CO1", "atom": "C", "deprotonation_enthalpy_kcal_per_mol": 369.9}